A distorted molecule, calculated positions (nm), relaxed positions (nm), forces (kJ/mol/nm, ±9) and work on the way back, half of force times distance (kJ/mol). Atoms in the order of the SMILES, hydrogens last

# C#CCCC(=O)O[C@H](C=C)c1ccc(C)cc1

atom x y z x0 y0 z0 Fx Fy Fz work
C1 0.0439 -0.6384 0.0179 0.0451 -0.6306 0.0139 -3093 6931 -2206 29.6
C2 -0.0013 -0.5289 -0.0179 -0.0012 -0.5247 -0.0202 198 -1511 -6 -3.2
C3 -0.0567 -0.3932 -0.0655 -0.0540 -0.3950 -0.0617 3379 -2317 3870 14.0
C4 0.0629 -0.3003 -0.0603 0.0544 -0.2878 -0.0609 -5083 4068 41 47.0
C5 0.0045 -0.1518 -0.1101 0.0017 -0.1552 -0.1086 -5521 -5320 299 17.0
O6 -0.1136 -0.1305 -0.1406 -0.1108 -0.1350 -0.1464 1178 -811 18 3.4
O7 0.0890 -0.0661 -0.0998 0.0981 -0.0618 -0.1044 6035 5328 166 38.5
C8 0.0580 0.0759 -0.1412 0.0585 0.0712 -0.1446 -1649 -2021 -3230 9.8
C9 0.1780 0.1472 -0.1965 0.1805 0.1427 -0.1940 1318 -962 453 4.4
C10 0.3035 0.0974 -0.1983 0.3034 0.0922 -0.1994 -2388 -1188 416 3.0
C11 -0.0070 0.1406 -0.0290 -0.0074 0.1427 -0.0292 12 1562 908 1.5
C12 0.0723 0.1946 0.0781 0.0681 0.1857 0.0799 -1876 -1918 -1296 11.3
C13 0.0026 0.2462 0.1836 0.0070 0.2498 0.1866 709 1769 2492 8.5
C14 -0.1371 0.2721 0.1888 -0.1307 0.2738 0.1868 2856 -1954 -3632 11.1
C15 -0.1993 0.3446 0.2928 -0.1954 0.3465 0.3011 883 811 3807 18.3
C16 -0.2024 0.2266 0.0744 -0.2053 0.2304 0.0775 -2687 1117 1641 8.6
C17 -0.1445 0.1605 -0.0311 -0.1446 0.1651 -0.0293 811 62 702 0.7
H18 0.0858 -0.7212 0.0437 0.0847 -0.7244 0.0437 2127 -4387 1418 5.8
H19 -0.0945 -0.4020 -0.1580 -0.0968 -0.4030 -0.1616 -1508 -224 -2961 7.2
H20 -0.1287 -0.3683 0.0107 -0.1354 -0.3654 0.0044 -413 530 -186 2.7
H21 0.0901 -0.2758 0.0376 0.0957 -0.2745 0.0391 636 -90 1475 2.8
H22 0.1426 -0.3101 -0.1193 0.1379 -0.3165 -0.1249 2905 -1322 -2193 3.5
H23 -0.0202 0.0522 -0.2301 -0.0139 0.0615 -0.2256 1558 982 1926 13.8
H24 0.1661 0.2485 -0.2345 0.1616 0.2445 -0.2262 -467 -212 235 2.4
H25 0.3777 0.1539 -0.2405 0.3856 0.1515 -0.2366 1726 1261 -828 3.7
H26 0.3278 -0.0051 -0.1719 0.3243 -0.0088 -0.1672 -175 229 233 0.4
H27 0.1753 0.1644 0.0810 0.1749 0.1686 0.0808 352 482 145 0.9
H28 0.0625 0.2825 0.2713 0.0666 0.2823 0.2709 -518 -428 -714 -0.9
H29 -0.1725 0.4508 0.2926 -0.1781 0.4539 0.2935 -328 -42 -337 0.7
H30 -0.1517 0.3119 0.3945 -0.1550 0.3134 0.3967 -1157 305 -1472 0.5
H31 -0.3052 0.3305 0.2927 -0.3030 0.3302 0.3021 -623 93 257 0.5
H32 -0.3129 0.2482 0.0811 -0.3122 0.2471 0.0762 1004 -511 -698 2.3
H33 -0.2071 0.1217 -0.1070 -0.2042 0.1297 -0.1122 -200 -315 -743 0.4

Sum of the work: 270.6 kJ/mol. Energy above the relaxed shape: 271.4 kJ/mol